**Computed conformers of COC(=O)[C@H]1CCC[C@H](O)CN1 (isolated molecules, atoms numbered as in the SMILES, hydrogens last, ±0.4 kJ/mol)**

conformer	shape	energy above the lowest (kJ/mol)
1	C1-O2-C3-O4 -1°; O2-C3-C5-C6 45°; C8-C9-O10-H24 -106°; hydrogen bond O10-H···N12 2.00 Å	0.00
2	C1-O2-C3-O4 1°; O2-C3-C5-C6 75°; C8-C9-O10-H24 177°; hydrogen bond N12-H···O4 2.18 Å	5.22
3	C1-O2-C3-O4 1°; O2-C3-C5-C6 85°; C8-C9-O10-H24 171°	13.89
4	C1-O2-C3-O4 1°; O2-C3-C5-C6 86°; C8-C9-O10-H24 47°	15.47